# Conformers of NNC[C@@]1(S(N)(=O)=O)[C@@H](F)[C@@]1(Cl)C(F)(F)F, computed (isolated molecules, atoms numbered as in the SMILES, hydrogens last, ±0.1 kcal/mol)

conformer: shape, relative energy (kcal/mol)
1: H17-N1-N2-C3 171°; N1-N2-C3-C4 -75°; N2-C3-C4-S5 89°; C3-C4-S5-N6 -88°; C4-S5-N6-H22 -72°, 0.00
2: H17-N1-N2-C3 98°; N1-N2-C3-C4 -75°; N2-C3-C4-S5 67°; C3-C4-S5-N6 37°; C4-S5-N6-H22 143°; hydrogen bond N1-H···O7 2.22 Å, 2.54
3: H17-N1-N2-C3 -51°; N1-N2-C3-C4 -66°; N2-C3-C4-S5 78°; C3-C4-S5-N6 -91°; C4-S5-N6-H22 77°, 4.71
4: H17-N1-N2-C3 88°; N1-N2-C3-C4 180°; N2-C3-C4-S5 82°; C3-C4-S5-N6 -84°; C4-S5-N6-H22 147°, 4.88
5: H17-N1-N2-C3 90°; N1-N2-C3-C4 -179°; N2-C3-C4-S5 80°; C3-C4-S5-N6 162°; C4-S5-N6-H22 102°, 5.76